Reaction enthalpies from bond strengths (calculated, gas phase, 298.15 K, bond dissociation enthalpies in kJ/mol, ±2 kJ/mol)

C=CC=C(CC=C)C(=O)SC + hydrogen chloride (Cl) -> C=CC=C(CC=C)C(=O)SCCl + hydrogen ([H][H]); broken C-H in C=CC=C(CC=C)C(=O)SC 399, Cl-H in hydrogen chloride (Cl) 431; formed C-Cl in C=CC=C(CC=C)C(=O)SCCl 309, H-H in hydrogen ([H][H]) 435; ΔH 830 - 744 = 86 kJ/mol